## Proton affinities (computed, isolated molecules, 298.15 K, ±0.5 kcal/mol)

### CC(C)(C)c1ccc(N)nn1

ion formed                atom  proton affinity (kcal/mol)
CC(C)(C)c1ccc(N)n[nH+]1   N     235.1
CC(C)(C)c1ccc(N)[nH+]n1   N     231.7
CC(C)(C)c1ccc([NH3+])nn1  N     205.7

### CC(C)(C)c1ccc(S)nn1

ion formed                atom  proton affinity (kcal/mol)
CC(C)(C)c1ccc(S)n[nH+]1   N     227.7
CC(C)(C)c1ccc(S)[nH+]n1   N     223.7
CC(C)(C)c1ccc([SH2+])nn1  S     184.0

### CC(C)(C)c1cccnn1

ion formed            atom  proton affinity (kcal/mol)
CC(C)(C)c1cccn[nH+]1  N     227.7
CC(C)(C)c1ccc[nH+]n1  N     224.8

### CC(C)c1ccc(Br)nn1

ion formed             atom  proton affinity (kcal/mol)
CC(C)c1ccc(Br)n[nH+]1  N     221.9
CC(C)c1ccc(Br)[nH+]n1  N     220.2